Calculated geometry (isolated molecules, Å, at the energy minimum)

48
C16H25BN2O4
C 0.958 0.257 4.328
H 0.664 -1.601 3.299
H -1.314 -4.051 1.108
H -3.330 -3.405 -0.250
H 0.744 -0.152 5.304
H -3.137 -1.729 0.276
H -0.089 0.962 -2.751
H 1.352 -1.166 -2.117
C 0.424 -1.731 -2.201
C 0.915 -0.552 3.201
C 1.556 1.317 1.779
N 1.366 4.475 2.104
C -0.503 -1.646 -0.976
O -0.652 -2.935 -0.401
H 1.305 2.245 5.053
B 2.015 1.886 0.374
H 0.494 0.278 -4.248
O 1.409 1.569 -0.797
H -3.480 -2.985 1.461
H -2.424 -1.925 -2.011
C -1.460 -3.030 0.762
O 3.150 2.643 0.354
H -1.823 0.322 -5.196
H -2.438 0.976 -3.682
C -1.559 0.924 -4.326
H 3.354 2.931 -0.539
H 0.642 -2.764 -2.458
H -0.975 -1.707 -3.918
C -1.661 -1.163 -1.887
O 0.559 3.912 1.103
C 1.210 -0.037 1.939
C -0.375 0.320 -3.586
H 0.682 0.927 -0.666
H -1.080 -2.366 1.546
C 1.825 3.586 2.900
C -0.673 -1.079 -3.080
H 0.317 4.681 0.582
H 2.423 4.006 3.699
H -2.124 -0.223 -1.586
H -0.864 -0.403 0.595
C -2.938 -2.766 0.541
H 1.070 -2.001 1.104
H 1.967 -0.871 0.099
C 1.279 1.598 4.185
C 1.558 2.133 2.925
C 1.101 -0.966 0.756
H -1.340 1.934 -4.670
N -0.098 -0.627 -0.031

Structure: CCO[C@@]1(NCc2cccc(/C=N\O)c2B(O)O)C[C@H](CC)C1